Calculated electron affinities of radicals (gas phase, 298.15 K, ±0.5 kcal/mol)

{"radical": "C=CC1CC1C[NH]", "anion": "C=CC1CC1C[NH-]", "electron_affinity_kcal_per_mol": 20.2}
{"radical": "COC(=O)[C]1CCC1", "anion": "COC(=O)[C-]1CCC1", "electron_affinity_kcal_per_mol": 31.5}
{"radical": "C#Cc1cc(C[NH])on1", "anion": "C#Cc1cc(C[NH-])on1", "electron_affinity_kcal_per_mol": 32.8}
{"radical": "C=CC1[CH]C(=O)NCC1", "anion": "C=CC1[CH-]C(=O)NCC1", "electron_affinity_kcal_per_mol": 36.4}
{"radical": "O=C(F)[CH]c1ccco1", "anion": "O=C(F)[CH-]c1ccco1", "electron_affinity_kcal_per_mol": 50.5}
{"radical": "C=CC1CC[N]C(=O)C1", "anion": "C=CC1CC[N-]C(=O)C1", "electron_affinity_kcal_per_mol": 57.5}
{"radical": "[C]#Cc1cc(CN)on1", "anion": "[C-]#Cc1cc(CN)on1", "electron_affinity_kcal_per_mol": 83.4}